# Conformers of c1ccc(C[C@@H]2C[C@@H]3CCOC[C@@H]3CO2)cc1, computed (gas phase, atoms numbered as in the SMILES, hydrogens last, from a machine-learned potential, ±0.4 kJ/mol)

{"conformer": "1", "shape": "C3-C4-C5-C6 104°; C4-C5-C6-C7 -66°; C5 on C6 equatorial; C9 on C8 equatorial; C12 on C13 axial; C7 on C8 axial; C14 on C13 equatorial", "delta_e_kj_per_mol": 0.00}
{"conformer": "2", "shape": "C3-C4-C5-C6 72°; C4-C5-C6-C7 52°; C5 on C6 equatorial; C9 on C8 equatorial; C12 on C13 axial; C7 on C8 axial; C14 on C13 equatorial", "delta_e_kj_per_mol": 0.03}
{"conformer": "3", "shape": "C3-C4-C5-C6 94°; C4-C5-C6-C7 -173°; C5 on C6 equatorial; C9 on C8 equatorial; C12 on C13 axial; C7 on C8 axial; C14 on C13 equatorial", "delta_e_kj_per_mol": 1.47}
{"conformer": "4", "shape": "C3-C4-C5-C6 -78°; C4-C5-C6-C7 -170°", "delta_e_kj_per_mol": 19.11}
{"conformer": "5", "shape": "C3-C4-C5-C6 75°; C4-C5-C6-C7 60°", "delta_e_kj_per_mol": 20.28}